Geometry, computed (isolated molecules, Å, at the energy minimum)

20
C10H9N
C 0.2363 0.6726 -0.6961
H -0.2455 2.6782 -1.2876
C -0.9101 -0.1530 1.2441
H 0.4153 -2.3803 0.8715
C -0.4280 1.8822 -0.5805
H 0.9411 0.5392 -1.5057
C -1.3430 2.0775 0.4561
C 0.0059 -0.3653 0.2122
H -1.1000 -0.9458 1.9547
C 0.6976 -1.6694 0.1082
H 0.7657 -1.6640 -2.1063
C 1.0358 -2.2525 -1.2422
C 2.1305 -1.7440 -0.3606
C -1.5818 1.0534 1.3719
C -2.0366 3.3260 0.5768
H -2.2905 1.2058 2.1727
H 2.7712 -2.4636 0.1246
N -2.5992 4.3340 0.6750
H 2.6066 -0.8118 -0.6257
H 0.9287 -3.3191 -1.3630
SMILES: (4-cyanophenyl)cyclopropane, N#Cc1ccc(C2CC2)cc1

18
C10H7N
H -2.3584 -0.0720 -1.8899
H 1.6446 1.8359 0.3227
C -1.6209 -0.3288 -1.1434
C 2.0208 0.1491 1.5691
C 1.3726 -1.0455 1.7067
C -0.5258 1.8681 -1.4717
C -0.7507 -1.9319 0.4643
H -0.3063 3.9127 -2.4326
C -1.6795 -1.5726 -0.4977
H 1.6505 -1.8395 2.3769
H 2.8937 0.5233 2.0737
C 0.2675 -1.0277 0.7934
H -2.4699 -2.2603 -0.7617
C -0.3969 2.9597 -1.9738
H -0.8110 -2.8946 0.9525
C -0.6236 0.5923 -0.8407
C 0.3111 0.2173 0.1334
N 1.3820 0.9146 0.6189
SMILES: C#Cc1cccc2cc[nH]c12

28
C11H15NO
H -0.6641 -3.9718 0.9660
H 1.7054 -0.2472 -3.2810
H 2.4997 0.1715 -1.7597
H 1.6729 1.4106 -2.7068
C 0.6418 2.0650 -0.1832
H 0.8868 3.7805 1.0757
C -0.8791 0.4243 -2.5158
N -0.9084 -3.5864 1.8695
C 0.1085 2.0998 2.1614
H 1.0183 2.5827 -1.0542
C 0.2369 0.7342 -0.3050
C -0.7517 -1.3175 0.8099
H -0.8982 1.5008 -2.6952
C 0.5729 2.7475 1.0242
H 0.0520 2.6188 3.1071
H -0.6540 0.2735 2.9536
O -1.4117 -1.7363 -0.1199
C -0.2845 0.7731 2.0698
C -0.3863 -2.2418 1.9679
C 0.3274 0.0507 -1.6545
C -0.2446 0.0882 0.8501
C 1.6301 0.3697 -2.3859
H 0.7050 -2.2703 2.0258
H -1.8054 0.1350 -2.0248
H 0.2930 -1.0246 -1.4932
H -0.7168 -1.7968 2.9067
H -1.9199 -3.5535 1.8724
H -0.8262 -0.0798 -3.4812
SMILES: CC(C)c1ccccc1C(=O)CN

24
C9H10F3NO
H -3.1984 1.1289 -1.9746
F 2.7267 -2.8732 1.7728
C -0.7605 1.7419 -1.6779
C -0.7712 -0.2070 -0.2592
H -1.2406 -1.0807 0.1661
F 2.0123 -1.7055 3.4330
C 0.5332 2.0121 -1.2859
C 1.2122 1.1873 -0.3834
O 1.0841 -0.8061 1.0050
H -3.1374 -1.6121 -0.9642
H 1.0387 2.8797 -1.6862
H 3.0973 -0.5884 0.5618
H -1.2645 2.3860 -2.3859
N -2.7116 0.3310 -1.6067
C 2.4032 -0.5665 1.4047
C -3.5411 -0.6040 -0.8799
F 4.0502 -1.4849 2.7604
C 0.5405 0.0821 0.1162
H 2.2251 1.4215 -0.0975
C 2.7893 -1.6761 2.3521
C -1.4311 0.6160 -1.1665
H 2.5052 0.3815 1.9373
H -4.5323 -0.6065 -1.3243
H -3.6294 -0.3570 0.1829
SMILES: CNc1cccc(OCC(F)(F)F)c1